## Conformers, calculated (isolated molecules, atoms numbered as in the SMILES, hydrogens last, machine-learned potential, ±0.4 kJ/mol)

### CSCOC(=O)c1cccc(C=O)c1

conformer: shape | energy above the lowest (kJ/mol)
1: C1-S2-C3-O4 -76°; S2-C3-O4-C5 100°; C3-O4-C5-O6 1°; O4-C5-C7-C8 2°; C10-C11-C12-O13 0° | 0.0
2: C1-S2-C3-O4 71°; S2-C3-O4-C5 86°; C3-O4-C5-O6 4°; O4-C5-C7-C8 4°; C10-C11-C12-O13 0° | 0.0
3: C1-S2-C3-O4 71°; S2-C3-O4-C5 -177°; C3-O4-C5-O6 0°; O4-C5-C7-C8 -177°; C10-C11-C12-O13 1° | 2.5
4: C1-S2-C3-O4 71°; S2-C3-O4-C5 180°; C3-O4-C5-O6 0°; O4-C5-C7-C8 1°; C10-C11-C12-O13 0° | 2.5

### CSCOC(=O)c1cccc(O)c1

1: C1-S2-C3-O4 -76°; S2-C3-O4-C5 101°; C3-O4-C5-O6 1°; O4-C5-C7-C8 4°; C10-C11-O12-H22 180° | 0.0
2: C1-S2-C3-O4 -70°; S2-C3-O4-C5 179°; C3-O4-C5-O6 1°; O4-C5-C7-C8 -2°; C10-C11-O12-H22 -180° | 2.2
3: C1-S2-C3-O4 70°; S2-C3-O4-C5 177°; C3-O4-C5-O6 0°; O4-C5-C7-C8 1°; C10-C11-O12-H22 179° | 2.3
4: C1-S2-C3-O4 -77°; S2-C3-O4-C5 100°; C3-O4-C5-O6 1°; O4-C5-C7-C8 3°; C10-C11-O12-H22 1° | 2.4
5: C1-S2-C3-O4 70°; S2-C3-O4-C5 -176°; C3-O4-C5-O6 0°; O4-C5-C7-C8 -177°; C10-C11-O12-H22 -179° | 3.4

### CSCOC(=O)c1cccc(S)c1

1: C1-S2-C3-O4 70°; S2-C3-O4-C5 -179°; C3-O4-C5-O6 0°; O4-C5-C7-C8 2°; C10-C11-S12-H22 179° | 0.0
2: C1-S2-C3-O4 72°; S2-C3-O4-C5 -179°; C3-O4-C5-O6 1°; O4-C5-C7-C8 -178°; C10-C11-S12-H22 -180° | 0.4
3: C1-S2-C3-O4 71°; S2-C3-O4-C5 179°; C3-O4-C5-O6 0°; O4-C5-C7-C8 -180°; C10-C11-S12-H22 -1° | 0.9
4: C1-S2-C3-O4 71°; S2-C3-O4-C5 -178°; C3-O4-C5-O6 1°; O4-C5-C7-C8 3°; C10-C11-S12-H22 5° | 1.1

### CSCOC(=O)c1cccc([N+](=O)[O-])c1

1: C1-S2-C3-O4 78°; S2-C3-O4-C5 -99°; C3-O4-C5-O6 -1°; O4-C5-C7-C8 177°; C10-C11-N12-O13 -179° | 0.0
2: C1-S2-C3-O4 -77°; S2-C3-O4-C5 102°; C3-O4-C5-O6 1°; O4-C5-C7-C8 4°; C10-C11-N12-O13 -179° | 0.7
3: C1-S2-C3-O4 69°; S2-C3-O4-C5 176°; C3-O4-C5-O6 -1°; O4-C5-C7-C8 180°; C10-C11-N12-O13 -1° | 1.9
4: C1-S2-C3-O4 71°; S2-C3-O4-C5 -178°; C3-O4-C5-O6 0°; O4-C5-C7-C8 3°; C10-C11-N12-O13 179° | 3.4

### CSCOC(=O)c1ccccc1

1: C1-S2-C3-O4 70°; S2-C3-O4-C5 -180°; C3-O4-C5-O6 -1°; O4-C5-C7-C8 2° | 0.0
2: C1-S2-C3-O4 -71°; S2-C3-O4-C5 174°; C3-O4-C5-O6 1°; O4-C5-C7-C8 176° | 0.1
3: C1-S2-C3-O4 178°; S2-C3-O4-C5 -179°; C3-O4-C5-O6 0°; O4-C5-C7-C8 -180° | 12.7

### CSc1cccc(C(=O)OCC(N)=O)c1

1: C1-S2-C3-C4 180°; C6-C7-C8-O9 0°; C7-C8-O10-C11 176°; C8-O10-C11-C12 88°; O10-C11-C12-N13 -63°; hydrogen bond N13-H···O9 2.06 Å | 0.0
2: C1-S2-C3-C4 -1°; C6-C7-C8-O9 6°; C7-C8-O10-C11 -179°; C8-O10-C11-C12 -170°; O10-C11-C12-N13 9° | 2.0
3: C1-S2-C3-C4 0°; C6-C7-C8-O9 0°; C7-C8-O10-C11 -180°; C8-O10-C11-C12 180°; O10-C11-C12-N13 0° | 2.2
4: C1-S2-C3-C4 1°; C6-C7-C8-O9 -4°; C7-C8-O10-C11 180°; C8-O10-C11-C12 90°; O10-C11-C12-N13 6° | 2.5